**Calculated molecules in contact (isolated molecules, best geometry found, against the relaxed molecules far apart, machine-learned potential, ±0.004 eV)**

| pair | interaction energy (eV) |
| --- | --- |
| C=CCCN=O with CC(N)=O | -0.350 |